Calculated enthalpies of homolysis of CC(=O)CSCN(C)C (gas phase, 298.15 K, ±0.02 eV):

bond  radicals formed           enthalpy of homolysis (eV)
C-H   [CH2]C(=O)CSCN(C)C + [H]  4.165
C-H   [CH2]N(C)CSCC(C)=O + [H]  4.018
C-H   CC(=O)CS[CH]N(C)C + [H]   3.864
C-H   CC(=O)[CH]SCN(C)C + [H]   3.712
C-C   [CH3] + CN(C)CSC[C]=O     3.704
C-N   C[N]CSCC(C)=O + [CH3]     3.472
C-C   C[C]=O + [CH2]SCN(C)C     3.314
C-N   [CH2]SCC(C)=O + C[N]C     3.225
C-S   CC(=O)C[S] + [CH2]N(C)C   2.980
C-S   [CH2]C(C)=O + CN(C)C[S]   2.942